Heats of reaction (calculated, gas phase, 298.15 K, machine-learned potential, ±0.6 kcal/mol)

reaction	type	ΔH (kcal/mol)	Gibbs energy of reaction (kcal/mol)	log10 K
COOC(=O)CC(F)(F)F + C ⇌ CCC(F)(F)F + COOC=O	exchange of groups with methane	3.7	1.6	-1.2
COOC(=O)CC(F)F + C ⇌ CCC(F)F + COOC=O	exchange of groups with methane	7.2	5.2	-3.8
COOC(=O)CC1CCC1 + [H][H] ⇌ CO + O=C(O)CC1CCC1	reduction of the peroxide with hydrogen	-73.5	-77.3	56.6
COOC(=O)CC=O + C ⇌ CC=O + COOC(C)=O	exchange of groups with methane	-0.6	-2.9	2.2
COOC(=O)CCCO ⇌ COOC(=O)CCC=O + [H][H]	loss of hydrogen from the alcohol	16.8	7.8	-5.7
COOC(=O)CCN + C ⇌ CCN + COOC(C)=O	exchange of groups with methane	4.0	1.2	-0.8